## Enthalpies of homolysis (computed, gas phase, 298.15 K, some bonds left out, from a machine-learned potential, ±0.5 kcal/mol)

### C=CC(F)(F)c1c(OC)cncc1OC

bond: radicals formed; enthalpy of homolysis (kcal/mol)
C-H: [CH]=CC(F)(F)c1c(OC)cncc1OC + [H]; 111.9
C-H: C=[C]C(F)(F)c1c(OC)cncc1OC + [H]; 111.5
C-H: C=CC(F)(F)c1c(OC)[c]ncc1OC + [H]; 105.8
C-F: C=C[C](F)c1c(OC)cncc1OC + [F]; 98.9
C-H: [CH2]Oc1cncc(OC)c1C(F)(F)C=C + [H]; 97.8
C-O: C=CC(F)(F)c1[c]cncc1OC + C[O]; 96.9
C-C: [CH]=C + COc1cncc(OC)c1[C](F)F; 94.4
C-C: C=C[C](F)F + COc1[c]c(OC)cnc1; 87.2
C-O: C=CC(F)(F)c1c([O])cncc1OC + [CH3]; 65.0

### C=CC(F)(F)c1cncnc1

C-H: [CH]=CC(F)(F)c1cncnc1 + [H]; 111.9
C-H: C=[C]C(F)(F)c1cncnc1 + [H]; 111.5
C-H: C=CC(F)(F)c1cn[c]nc1 + [H]; 109.3
C-H: C=CC(F)(F)c1[c]ncnc1 + [H]; 107.4
C-F: C=C[C](F)c1cncnc1 + [F]; 97.9
C-C: [CH]=C + F[C](F)c1cncnc1; 97.3
C-C: C=C[C](F)F + [c]1cncnc1; 94.6

### C=CC(F)(F)c1nnnn1C#N

C-H: [CH]=CC(F)(F)c1nnnn1C#N + [H]; 113.1
C-H: C=[C]C(F)(F)c1nnnn1C#N + [H]; 112.9
C-N: C=CC(F)(F)C1=NN=N[N]1 + [C]#N; 109.4
C-C: [CH]=C + N#Cn1nnnc1[C](F)F; 100.4
C-C: C=C[C](F)F + N#Cn1[c]nnn1; 99.9
C-F: C=C[C](F)c1nnnn1C#N + [F]; 94.9

### C=CC(N)c1cc[nH]c1

C-H: C=CC(N)c1[c][nH]cc1 + [H]; 119.9
C-H: C=CC(N)c1[c]c[nH]c1 + [H]; 119.4
C-H: C=CC(N)c1c[c][nH]c1 + [H]; 119.4
C-H: [CH]=CC(N)c1cc[nH]c1 + [H]; 111.1
C-H: C=[C]C(N)c1cc[nH]c1 + [H]; 108.6
N-H: C=CC([NH])c1cc[nH]c1 + [H]; 100.4
N-H: C=CC(N)C1=C[N]C=C1 + [H]; 94.1
C-C: C=C[CH]N + [c]1cc[nH]c1; 86.7
C-C: [CH]=C + N[CH]c1cc[nH]c1; 85.0
C-H: C=C[C](N)c1cc[nH]c1 + [H]; 70.8
C-N: C=C[CH]c1cc[nH]c1 + [NH2]; 66.1

### C=CC(NC(=O)C(O)(F)NO)c1ncn[nH]1

C-H: C=CC(NC(=O)C(O)(F)NO)c1n[c]n[nH]1 + [H]; 119.7
N-H: C=CC([N]C(=O)C(O)(F)NO)c1ncn[nH]1 + [H]; 112.5
C-H: [CH]=CC(NC(=O)C(O)(F)NO)c1ncn[nH]1 + [H]; 112.3
C-H: C=[C]C(NC(=O)C(O)(F)NO)c1ncn[nH]1 + [H]; 110.4
N-H: C=CC(NC(=O)C(O)(F)NO)C1=NC=N[N]1 + [H]; 109.7
C-F: C=CC(NC(=O)[C](O)NO)c1ncn[nH]1 + [F]; 108.5
C-N: C=CC([NH])c1ncn[nH]1 + O=[C]C(O)(F)NO; 105.3
C-O: C=CC(NC(=O)[C](F)NO)c1ncn[nH]1 + [OH]; 98.5
C-C: C=CC(N[C]=O)c1ncn[nH]1 + ON[C](O)F; 93.4
C-C: C=C[CH]NC(=O)C(O)(F)NO + [c]1ncn[nH]1; 93.1
N-H: C=CC(NC(=O)C(O)(F)[N]O)c1ncn[nH]1 + [H]; 88.9
C-C: [CH]=C + O=C(N[CH]c1ncn[nH]1)C(O)(F)NO; 85.9
C-N: C=C[CH]c1ncn[nH]1 + [NH]C(=O)C(O)(F)NO; 81.0
O-H: C=CC(NC(=O)C(O)(F)N[O])c1ncn[nH]1 + [H]; 78.6
C-H: C=C[C](NC(=O)C(O)(F)NO)c1ncn[nH]1 + [H]; 78.0
C-N: C=CC(NC(=O)[C](O)F)c1ncn[nH]1 + [NH]O; 71.6
N-O: C=CC(NC(=O)C([NH])(O)F)c1ncn[nH]1 + [OH]; 67.5

### C=CC(O)C1(B(O)O)CCC1

B-O: C=CC(O)C1([B]O)CCC1 + [OH]; 151.9
O-H: C=CC(O)C1(B([O])O)CCC1 + [H]; 117.4
C-H: [CH]=CC(O)C1(B(O)O)CCC1 + [H]; 111.5
C-H: C=[C]C(O)C1(B(O)O)CCC1 + [H]; 109.4
O-H: C=CC([O])C1(B(O)O)CCC1 + [H]; 106.2
C-B: C=CC(O)[C]1CCC1 + O[B]O; 105.1
C-H: C=CC(O)C1(B(O)O)C[CH]C1 + [H]; 100.9
C-H: C=CC(O)C1(B(O)O)[CH]CC1 + [H]; 99.2
C-C: [CH]=C + O[CH]C1(B(O)O)CCC1; 97.8
C-O: C=C[CH]C1(B(O)O)CCC1 + [OH]; 84.5
C-H: C=C[C](O)C1(B(O)O)CCC1 + [H]; 82.5
C-C: C=C[CH]O + OB(O)[C]1CCC1; 67.8

### C=CC(O)c1nncs1

C-H: C=CC(O)c1nn[c]s1 + [H]; 114.0
C-H: [CH]=CC(O)c1nncs1 + [H]; 111.6
C-H: C=[C]C(O)c1nncs1 + [H]; 110.3
O-H: C=CC([O])c1nncs1 + [H]; 108.4
C-C: C=C[CH]O + [c]1nncs1; 87.0
C-C: [CH]=C + O[CH]c1nncs1; 86.7
C-O: C=C[CH]c1nncs1 + [OH]; 73.1
C-H: C=C[C](O)c1nncs1 + [H]; 69.8